Bond dissociation enthalpies (computed, gas phase, 298.15 K, ±0.02 eV)

**COC(=O)c1cc(N)nc(N)n1**

{"bond": "C-H", "radicals_formed": "COC(=O)c1[c]c(N)nc(N)n1 + [H] (hydrogen atom)", "bond_dissociation_enthalpy_ev": 5.088}
{"bond": "C-N", "radicals_formed": "COC(=O)c1cc(N)n[c]n1 + [NH2] (amino radical)", "bond_dissociation_enthalpy_ev": 4.822}
{"bond": "C-N", "radicals_formed": "COC(=O)c1c[c]nc(N)n1 + [NH2] (amino radical)", "bond_dissociation_enthalpy_ev": 4.693}
{"bond": "N-H", "radicals_formed": "COC(=O)c1cc(N)nc([NH])n1 + [H] (hydrogen atom)", "bond_dissociation_enthalpy_ev": 4.545}
{"bond": "N-H", "radicals_formed": "COC(=O)c1cc([NH])nc(N)n1 + [H] (hydrogen atom)", "bond_dissociation_enthalpy_ev": 4.390}
{"bond": "C-O", "radicals_formed": "C[O] (methoxy radical) + Nc1cc([C]=O)nc(N)n1", "bond_dissociation_enthalpy_ev": 4.368}
{"bond": "C-C", "radicals_formed": "CO[C]=O + Nc1c[c]nc(N)n1", "bond_dissociation_enthalpy_ev": 4.320}
{"bond": "C-H", "radicals_formed": "[CH2]OC(=O)c1cc(N)nc(N)n1 + [H] (hydrogen atom)", "bond_dissociation_enthalpy_ev": 4.295}
{"bond": "C-O", "radicals_formed": "[CH3] (methyl radical) + Nc1cc(C([O])=O)nc(N)n1", "bond_dissociation_enthalpy_ev": 3.784}

**CSC=CCC(C)C**

{"bond": "C-H", "radicals_formed": "CSC=[C]CC(C)C + [H] (hydrogen atom)", "bond_dissociation_enthalpy_ev": 4.667}
{"bond": "C-H", "radicals_formed": "CS[C]=CCC(C)C + [H] (hydrogen atom)", "bond_dissociation_enthalpy_ev": 4.478}
{"bond": "C-C", "radicals_formed": "[CH]=CSC + [CH2]C(C)C", "bond_dissociation_enthalpy_ev": 4.414}
{"bond": "C-H", "radicals_formed": "[CH2]C(C)CC=CSC + [H] (hydrogen atom)", "bond_dissociation_enthalpy_ev": 4.408}
{"bond": "C-H", "radicals_formed": "CSC=CC[C](C)C + [H] (hydrogen atom)", "bond_dissociation_enthalpy_ev": 4.213}
{"bond": "C-H", "radicals_formed": "[CH2]SC=CCC(C)C + [H] (hydrogen atom)", "bond_dissociation_enthalpy_ev": 4.057}
{"bond": "C-C", "radicals_formed": "C[CH]CC=CSC + [CH3] (methyl radical)", "bond_dissociation_enthalpy_ev": 3.842}
{"bond": "C-S", "radicals_formed": "C[S] + [CH]=CCC(C)C", "bond_dissociation_enthalpy_ev": 3.702}
{"bond": "C-H", "radicals_formed": "CSC=C[CH]C(C)C + [H] (hydrogen atom)", "bond_dissociation_enthalpy_ev": 3.613}
{"bond": "C-C", "radicals_formed": "[CH2]C=CSC + C[CH]C (isopropyl radical)", "bond_dissociation_enthalpy_ev": 3.056}
{"bond": "C-S", "radicals_formed": "[CH3] (methyl radical) + CC(C)CC=C[S]", "bond_dissociation_enthalpy_ev": 2.864}

**Cc1cccc(COc2ccccc2)c1**

{"bond": "C-H", "radicals_formed": "Cc1cccc(COc2cc[c]cc2)c1 + [H] (hydrogen atom)", "bond_dissociation_enthalpy_ev": 4.926}
{"bond": "C-H", "radicals_formed": "Cc1cc[c]c(COc2ccccc2)c1 + [H] (hydrogen atom)", "bond_dissociation_enthalpy_ev": 4.894}
{"bond": "C-H", "radicals_formed": "Cc1[c]ccc(COc2ccccc2)c1 + [H] (hydrogen atom)", "bond_dissociation_enthalpy_ev": 4.893}
{"bond": "C-H", "radicals_formed": "Cc1cccc(COc2[c]cccc2)c1 + [H] (hydrogen atom)", "bond_dissociation_enthalpy_ev": 4.885}
{"bond": "C-H", "radicals_formed": "Cc1[c]c(COc2ccccc2)ccc1 + [H] (hydrogen atom)", "bond_dissociation_enthalpy_ev": 4.879}
{"bond": "C-H", "radicals_formed": "Cc1c[c]cc(COc2ccccc2)c1 + [H] (hydrogen atom)", "bond_dissociation_enthalpy_ev": 4.878}
{"bond": "C-H", "radicals_formed": "Cc1cccc(COc2c[c]ccc2)c1 + [H] (hydrogen atom)", "bond_dissociation_enthalpy_ev": 4.874}
{"bond": "C-C", "radicals_formed": "[CH3] (methyl radical) + [c]1cccc(COc2ccccc2)c1", "bond_dissociation_enthalpy_ev": 4.480}
{"bond": "C-O", "radicals_formed": "Cc1cccc(C[O])c1 + [c]1ccccc1 (phenyl radical)", "bond_dissociation_enthalpy_ev": 4.417}
{"bond": "C-C", "radicals_formed": "Cc1c[c]ccc1 + [CH2]Oc1ccccc1", "bond_dissociation_enthalpy_ev": 4.351}
{"bond": "C-H", "radicals_formed": "[CH2]c1cccc(COc2ccccc2)c1 + [H] (hydrogen atom)", "bond_dissociation_enthalpy_ev": 3.887}
{"bond": "C-H", "radicals_formed": "Cc1cccc([CH]Oc2ccccc2)c1 + [H] (hydrogen atom)", "bond_dissociation_enthalpy_ev": 3.675}
{"bond": "C-O", "radicals_formed": "[CH2]c1cccc(C)c1 + [O]c1ccccc1 (phenoxy radical)", "bond_dissociation_enthalpy_ev": 2.357}